Bond lengths and angles (computed, gas phase, atoms numbered as in the SMILES, hydrogens last):

c1ccc2c3c(ccc2c1)CCSCC3:

| bond | length (Å) |
| --- | --- |
| C1:C2 | 1.410 |
| C2:C3 | 1.372 |
| C3:C4 | 1.422 |
| C4:C5 | 1.431 |
| C5:C6 | 1.384 |
| C6:C7 | 1.415 |
| C7:C8 | 1.367 |
| C8:C9 | 1.413 |
| C9:C10 | 1.417 |
| C6-C11 | 1.507 |
| C11-C12 | 1.533 |
| C12-S13 | 1.805 |
| S13-C14 | 1.806 |
| C14-C15 | 1.533 |
| C10:C1 | 1.369 |
| C9:C4 | 1.423 |
| C15-C5 | 1.507 |

| angle | value (degrees) |
| --- | --- |
| C2-C1-C10 | 119.5 |
| C1-C2-C3 | 120.7 |
| C2-C3-C4 | 121.4 |
| C3-C4-C5 | 123.1 |
| C3-C4-C9 | 117.4 |
| C5-C4-C9 | 119.5 |
| C4-C5-C6 | 119.6 |
| C4-C5-C15 | 120.8 |
| C6-C5-C15 | 119.7 |
| C5-C6-C7 | 120.0 |
| C5-C6-C11 | 122.0 |
| C7-C6-C11 | 117.9 |
| C6-C7-C8 | 121.4 |
| C7-C8-C9 | 120.2 |

C#CCNC(=O)c1cccc(C#C)c1:

| bond | length (Å) |
| --- | --- |
| C1#C2 | 1.204 |
| C2-C3 | 1.460 |
| C3-N4 | 1.452 |
| N4-C5 | 1.358 |
| C5=O6 | 1.220 |
| C5-C7 | 1.496 |
| C7:C8 | 1.394 |
| C8:C9 | 1.388 |
| C9:C10 | 1.389 |
| C10:C11 | 1.398 |
| C11-C12 | 1.431 |
| C12#C13 | 1.207 |
| C11:C14 | 1.398 |
| C14:C7 | 1.391 |

| angle | value (degrees) |
| --- | --- |
| C1-C2-C3 | 178.9 |
| C2-C3-N4 | 110.0 |
| C3-N4-C5 | 119.0 |
| N4-C5-O6 | 121.6 |
| N4-C5-C7 | 116.4 |
| O6-C5-C7 | 122.1 |
| C5-C7-C8 | 117.4 |
| C5-C7-C14 | 122.7 |
| C8-C7-C14 | 119.8 |
| C7-C8-C9 | 120.0 |
| C8-C9-C10 | 120.3 |
| C9-C10-C11 | 120.1 |
| C10-C11-C12 | 120.5 |
| C10-C11-C14 | 119.4 |

CC(C)C[P@](C)[C@@H]1CC[C@H]2CC[C@H](NC(=O)[C@@H]3CCSC3)S[C@H]21:

| bond | length (Å) |
| --- | --- |
| C1-C2 | 1.524 |
| C2-C3 | 1.524 |
| C2-C4 | 1.531 |
| C4-P5 | 1.847 |
| P5-C6 | 1.840 |
| P5-C7 | 1.853 |
| C7-C8 | 1.542 |
| C8-C9 | 1.526 |
| C9-C10 | 1.525 |
| C10-C11 | 1.526 |
| C11-C12 | 1.526 |
| C12-C13 | 1.531 |
| C13-N14 | 1.455 |
| N14-C15 | 1.358 |
| C15=O16 | 1.221 |
| C15-C17 | 1.517 |
| C17-C18 | 1.527 |
| C18-C19 | 1.522 |
| C19-S20 | 1.826 |
| S20-C21 | 1.821 |
| C13-S22 | 1.828 |
| S22-C23 | 1.813 |
| C23-C7 | 1.547 |
| C23-C10 | 1.543 |
| C21-C17 | 1.528 |

| angle | value (degrees) |
| --- | --- |
| C1-C2-C3 | 110.9 |
| C1-C2-C4 | 111.5 |
| C3-C2-C4 | 109.9 |
| C2-C4-P5 | 114.3 |
| C4-P5-C6 | 98.3 |
| C4-P5-C7 | 100.2 |
| C6-P5-C7 | 101.4 |
| P5-C7-C8 | 112.8 |
| P5-C7-C23 | 117.2 |
| C8-C7-C23 | 105.2 |
| C7-C8-C9 | 103.7 |
| C8-C9-C10 | 102.9 |
| C9-C10-C11 | 116.0 |
| C9-C10-C23 | 104.0 |

O=Cc1ccc(/N=C\c2ccccc2)cc1:

| bond | length (Å) |
| --- | --- |
| O1=C2 | 1.211 |
| C2-C3 | 1.472 |
| C3:C4 | 1.398 |
| C4:C5 | 1.382 |
| C5:C6 | 1.401 |
| C6-N7 | 1.401 |
| N7=C8 | 1.275 |
| C8-C9 | 1.478 |
| C9:C10 | 1.400 |
| C10:C11 | 1.388 |
| C11:C12 | 1.392 |
| C12:C13 | 1.390 |
| C13:C14 | 1.389 |
| C6:C15 | 1.396 |
| C15:C16 | 1.387 |
| C16:C3 | 1.393 |
| C14:C9 | 1.398 |

| angle | value (degrees) |
| --- | --- |
| O1-C2-C3 | 124.6 |
| C2-C3-C4 | 120.8 |
| C2-C3-C16 | 119.6 |
| C4-C3-C16 | 119.6 |
| C3-C4-C5 | 120.2 |
| C4-C5-C6 | 120.0 |
| C5-C6-N7 | 119.3 |
| C5-C6-C15 | 120.0 |
| N7-C6-C15 | 120.6 |
| C6-N7-C8 | 122.8 |
| N7-C8-C9 | 130.9 |
| C8-C9-C10 | 124.5 |
| C8-C9-C14 | 116.6 |
| C10-C9-C14 | 118.9 |

CC(C)(C)/C(CC1CC1)=N/O:

| bond | length (Å) |
| --- | --- |
| C1-C2 | 1.526 |
| C2-C3 | 1.533 |
| C2-C4 | 1.531 |
| C2-C5 | 1.518 |
| C5-C6 | 1.508 |
| C6-C7 | 1.513 |
| C7-C8 | 1.500 |
| C8-C9 | 1.506 |
| C5=N10 | 1.279 |
| N10-O11 | 1.412 |
| C9-C7 | 1.502 |

| angle | value (degrees) |
| --- | --- |
| C1-C2-C3 | 108.9 |
| C1-C2-C4 | 108.8 |
| C1-C2-C5 | 111.6 |
| C3-C2-C4 | 109.2 |
| C3-C2-C5 | 108.2 |
| C4-C2-C5 | 110.1 |
| C2-C5-C6 | 121.0 |
| C2-C5-N10 | 116.5 |
| C6-C5-N10 | 122.5 |
| C5-C6-C7 | 113.1 |
| C6-C7-C8 | 119.0 |
| C6-C7-C9 | 120.9 |
| C8-C7-C9 | 60.2 |
| C7-C8-C9 | 59.9 |